**Computed bonds broken and formed (gas phase, 298.15 K, bond dissociation enthalpies in kJ/mol, ±2 kJ/mol)**

OCc1nc(Br)co1 + hydrogen bromide, Br -> OCBr + Brc1cocn1; broken C-C in OCc1nc(Br)co1 455.8, Br-H in hydrogen bromide, Br 364.7; formed C-Br in OCBr 287.5, C-H in Brc1cocn1 500.2; ΔH 820.5 - 787.7 = 32.8 kJ/mol